Bond dissociation enthalpy by substituent (calculated, isolated molecules, 298.15 K, ±0.5 kcal/mol)

{"substituent": "carboxy", "molecule": "CC(C)(Br)CC(=O)O", "product": "C[C](C)Br + [CH2]C(=O)O", "bond_dissociation_enthalpy_kcal_per_mol": 83.1}
{"substituent": "mercapto", "molecule": "CC(C)(Br)CS", "product": "C[C](C)Br + [CH2]S", "bond_dissociation_enthalpy_kcal_per_mol": 81.9}
{"substituent": "ethynyl", "molecule": "C#CCC(C)(C)Br", "product": "C#C[CH2] + C[C](C)Br", "bond_dissociation_enthalpy_kcal_per_mol": 77.1}
{"substituent": "hydroxy", "molecule": "CC(C)(Br)CO", "product": "C[C](C)Br + [CH2]O", "bond_dissociation_enthalpy_kcal_per_mol": 86.8}
{"substituent": "phenyl", "molecule": "CC(C)(Br)Cc1ccccc1", "product": "C[C](C)Br + [CH2]c1ccccc1", "bond_dissociation_enthalpy_kcal_per_mol": 76.0}
{"substituent": "trifluoromethyl", "molecule": "CC(C)(Br)CC(F)(F)F", "product": "C[C](C)Br + [CH2]C(F)(F)F", "bond_dissociation_enthalpy_kcal_per_mol": 87.6}
{"substituent": "amino", "molecule": "CC(C)(Br)CN", "product": "C[C](C)Br + [CH2]N", "bond_dissociation_enthalpy_kcal_per_mol": 81.9}
{"substituent": "methoxy", "molecule": "COCC(C)(C)Br", "product": "[CH2]OC + C[C](C)Br", "bond_dissociation_enthalpy_kcal_per_mol": 85.3}
{"substituent": "chloro", "molecule": "CC(C)(Br)CCl", "product": "C[C](C)Br + [CH2]Cl", "bond_dissociation_enthalpy_kcal_per_mol": 86.9}
{"substituent": "bromo", "molecule": "CC(C)(Br)CBr", "product": "C[C](C)Br + [CH2]Br", "bond_dissociation_enthalpy_kcal_per_mol": 88.2}
{"substituent": "acetyl", "molecule": "CC(=O)CC(C)(C)Br", "product": "[CH2]C(C)=O + C[C](C)Br", "bond_dissociation_enthalpy_kcal_per_mol": 81.5}
{"substituent": "hydroxymethyl", "molecule": "CC(C)(Br)CCO", "product": "C[C](C)Br + [CH2]CO", "bond_dissociation_enthalpy_kcal_per_mol": 87.4}
{"substituent": "methoxycarbonyl", "molecule": "COC(=O)CC(C)(C)Br", "product": "[CH2]C(=O)OC + C[C](C)Br", "bond_dissociation_enthalpy_kcal_per_mol": 83.3}
{"substituent": "cyclopropyl", "molecule": "CC(C)(Br)CC1CC1", "product": "C[C](C)Br + [CH2]C1CC1", "bond_dissociation_enthalpy_kcal_per_mol": 85.2}
{"substituent": "tert-butyl", "molecule": "CC(C)(C)CC(C)(C)Br", "product": "[CH2]C(C)(C)C + C[C](C)Br", "bond_dissociation_enthalpy_kcal_per_mol": 82.5}
{"substituent": "acetoxy", "molecule": "CC(=O)OCC(C)(C)Br", "product": "[CH2]OC(C)=O + C[C](C)Br", "bond_dissociation_enthalpy_kcal_per_mol": 87.3}
{"substituent": "isopropyl", "molecule": "CC(C)CC(C)(C)Br", "product": "[CH2]C(C)C + C[C](C)Br", "bond_dissociation_enthalpy_kcal_per_mol": 85.2}
{"substituent": "dimethylamino", "molecule": "CN(C)CC(C)(C)Br", "product": "[CH2]N(C)C + C[C](C)Br", "bond_dissociation_enthalpy_kcal_per_mol": 78.5}
{"substituent": "methylthio", "molecule": "CSCC(C)(C)Br", "product": "[CH2]SC + C[C](C)Br", "bond_dissociation_enthalpy_kcal_per_mol": 80.0}
{"substituent": "vinyl", "molecule": "C=CCC(C)(C)Br", "product": "[CH2]C=C + C[C](C)Br", "bond_dissociation_enthalpy_kcal_per_mol": 73.5}
{"substituent": "methyl", "molecule": "CCC(C)(C)Br", "product": "[CH2]C + C[C](C)Br", "bond_dissociation_enthalpy_kcal_per_mol": 87.2}
{"substituent": "fluoro", "molecule": "CC(C)(Br)CF", "product": "C[C](C)Br + [CH2]F", "bond_dissociation_enthalpy_kcal_per_mol": 90.1}
{"substituent": "formyl", "molecule": "CC(C)(Br)CC=O", "product": "C[C](C)Br + [CH2]C=O", "bond_dissociation_enthalpy_kcal_per_mol": 79.9}
{"substituent": "H", "molecule": "CC(C)(C)Br", "product": "[CH3] + C[C](C)Br", "bond_dissociation_enthalpy_kcal_per_mol": 88.6}
{"substituent": "acetamido", "molecule": "CC(=O)NCC(C)(C)Br", "product": "[CH2]NC(C)=O + C[C](C)Br", "bond_dissociation_enthalpy_kcal_per_mol": 83.8}
{"substituent": "methylsulfonyl", "molecule": "CC(C)(Br)CS(C)(=O)=O", "product": "C[C](C)Br + [CH2]S(C)(=O)=O", "bond_dissociation_enthalpy_kcal_per_mol": 88.2}
{"substituent": "nitro", "molecule": "CC(C)(Br)C[N+](=O)[O-]", "product": "C[C](C)Br + [CH2][N+](=O)[O-]", "bond_dissociation_enthalpy_kcal_per_mol": 86.7}
{"substituent": "carbamoyl", "molecule": "CC(C)(Br)CC(N)=O", "product": "C[C](C)Br + [CH2]C(N)=O", "bond_dissociation_enthalpy_kcal_per_mol": 84.3}
{"substituent": "ethyl", "molecule": "CCCC(C)(C)Br", "product": "[CH2]CC + C[C](C)Br", "bond_dissociation_enthalpy_kcal_per_mol": 87.5}
{"substituent": "aminomethyl", "molecule": "CC(C)(Br)CCN", "product": "C[C](C)Br + [CH2]CN", "bond_dissociation_enthalpy_kcal_per_mol": 87.5}
{"substituent": "benzyl", "molecule": "CC(C)(Br)CCc1ccccc1", "product": "C[C](C)Br + [CH2]Cc1ccccc1", "bond_dissociation_enthalpy_kcal_per_mol": 88.3}
{"substituent": "cyano", "molecule": "CC(C)(Br)CC#N", "product": "C[C](C)Br + [CH2]C#N", "bond_dissociation_enthalpy_kcal_per_mol": 80.9}